**Enthalpies of isomers, calculated (isolated molecules, 298.15 K)**

C6H9ClO (±0.8 kJ/mol):

isomer: enthalpy above the lowest of these (kJ/mol)
Cl[C@@H]1CC[C@@H]1[C@H]1CO1: 12
Cl[C@@H]1CC[C@H]1[C@H]1CO1: 2
Cl[C@@H]1CC[C@H]1[C@@H]1CO1: 0
Cl[C@@H]1CC[C@@H]1[C@@H]1CO1: 9

C7H5F3O2S (±2 kJ/mol):

CC(=O)Oc1cscc1C(F)(F)F: 36
FC(F)(F)Oc1ccc([C@@H]2CO2)s1: 209
O=C(O)Cc1ccc(C(F)(F)F)s1: 0
FC(F)(F)O[C@@H]1O[C@H]1c1cccs1: 166

C2H5BN2O5 (±1.9 kJ/mol):

O=C(O)NC(=O)NB(O)O: 0
O=[N+]([O-])C/C(=N/O)B(O)O: 683

C8H12 (±1.5 kJ/mol):

C=C[C@@H]1C=CCCC1: 0
C=CC/C=C/C(=C)C: 56

C7H9N (±0.8 kJ/mol):

C#C/C=C(\N)C1CC1: 0
C#C/C=C(/N)C1CC1: 13

C7H13ClO3S (±0.9 kJ/mol):

CO[C@@]1(Cl)CC[C@@H](S(C)(=O)=O)C1: 0
CO[C@@]1(Cl)CC[C@H](S(C)(=O)=O)C1: 3

C6H6ClN (±0.8 kJ/mol):

C#C/C=C\C=N/CCl: 14
C#C/C=C/C=N/CCl: 0
C#C/C=C\C=N\CCl: 0
C#C/C=C/C=N\CCl: 12

C13H16O (±1 kJ/mol):

COc1ccc([C@@H]2C[C@@H]2C2CC2)cc1: 0
COc1ccc([C@@H]2C[C@H]2C2CC2)cc1: 0